**Conformers, computed (gas phase, atoms numbered as in the SMILES, hydrogens last, ±0.4 kJ/mol)**

**CC(C)(C)[C@@H](S)[Si](C)(C)c1ccccc1S(N)(=O)=O**

conformer	shape	energy above the lowest (kJ/mol)
1	C1-C2-C5-S6 49°; C2-C5-S6-H30 73°; C2-C5-Si7-C8 165°; C5-Si7-C10-C11 -102°; C14-C15-S16-N17 24°	0.00
2	C1-C2-C5-S6 50°; C2-C5-S6-H30 73°; C2-C5-Si7-C8 -80°; C5-Si7-C10-C11 126°; C14-C15-S16-N17 30°	4.14
3	C1-C2-C5-S6 70°; C2-C5-S6-H30 -156°; C2-C5-Si7-C8 -61°; C5-Si7-C10-C11 100°; C14-C15-S16-N17 -26°	4.74
4	C1-C2-C5-S6 -69°; C2-C5-S6-H30 83°; C2-C5-Si7-C8 93°; C5-Si7-C10-C11 99°; C14-C15-S16-N17 95°	4.83
5	C1-C2-C5-S6 57°; C2-C5-S6-H30 77°; C2-C5-Si7-C8 -71°; C5-Si7-C10-C11 65°; C14-C15-S16-N17 -7°	7.25

**CO[C@@H]1[C@@H](Cl)CC[C@H]1OC(=O)c1ccccc1**

conformer	shape	energy above the lowest (kJ/mol)
1	C1-O2-C3-C4 -164°; C7-C8-O9-C10 -166°; C8-O9-C10-O11 4°; O9-C10-C12-C13 4°	0.00
2	C1-O2-C3-C4 -163°; C7-C8-O9-C10 -167°; C8-O9-C10-O11 2°; O9-C10-C12-C13 1°	1.60
3	C1-O2-C3-C4 -71°; C7-C8-O9-C10 -82°; C8-O9-C10-O11 0°; O9-C10-C12-C13 177°	5.01
4	C1-O2-C3-C4 -89°; C7-C8-O9-C10 -169°; C8-O9-C10-O11 2°; O9-C10-C12-C13 -175°	5.01
5	C1-O2-C3-C4 -82°; C7-C8-O9-C10 -170°; C8-O9-C10-O11 1°; O9-C10-C12-C13 -178°	5.08

**CO[C@@H]1[C@@H](OC(=O)c2ccccc2)CC[C@@H]1Cl**

conformer	shape	energy above the lowest (kJ/mol)
1	C1-O2-C3-C4 -89°; C3-C4-O5-C6 -81°; C4-O5-C6-O7 -1°; O5-C6-C8-C9 180°	0.00
2	C1-O2-C3-C4 -176°; C3-C4-O5-C6 -168°; C4-O5-C6-O7 -3°; O5-C6-C8-C9 176°	0.33
3	C1-O2-C3-C4 -87°; C3-C4-O5-C6 -166°; C4-O5-C6-O7 1°; O5-C6-C8-C9 2°	2.86
4	C1-O2-C3-C4 -177°; C3-C4-O5-C6 66°; C4-O5-C6-O7 1°; O5-C6-C8-C9 4°	2.94
5	C1-O2-C3-C4 -67°; C3-C4-O5-C6 -168°; C4-O5-C6-O7 -1°; O5-C6-C8-C9 0°	3.13

**CO[C@@H]1[C@H](Cl)CC[C@@H]1OC(=O)c1ccccc1**

conformer	shape	energy above the lowest (kJ/mol)
1	C1-O2-C3-C4 -111°; C7-C8-O9-C10 172°; C8-O9-C10-O11 -2°; O9-C10-C12-C13 -4°	0.00
2	C1-O2-C3-C4 -148°; C7-C8-O9-C10 155°; C8-O9-C10-O11 -9°; O9-C10-C12-C13 -12°	0.29
3	C1-O2-C3-C4 -149°; C7-C8-O9-C10 167°; C8-O9-C10-O11 0°; O9-C10-C12-C13 -179°	0.49
4	C1-O2-C3-C4 -148°; C7-C8-O9-C10 79°; C8-O9-C10-O11 2°; O9-C10-C12-C13 -173°	2.29
5	C1-O2-C3-C4 -63°; C7-C8-O9-C10 78°; C8-O9-C10-O11 0°; O9-C10-C12-C13 -179°	3.13

**ClC[SiH2]OCc1ccco1**

conformer	shape	energy above the lowest (kJ/mol)
1	Cl1-C2-Si3-O4 177°; C2-Si3-O4-C5 77°; Si3-O4-C5-C6 -49°; O4-C5-C6-C7 109°	0.00
2	Cl1-C2-Si3-O4 179°; C2-Si3-O4-C5 -78°; Si3-O4-C5-C6 49°; O4-C5-C6-C7 93°	2.25
3	Cl1-C2-Si3-O4 -177°; C2-Si3-O4-C5 -89°; Si3-O4-C5-C6 80°; O4-C5-C6-C7 101°	3.64
4	Cl1-C2-Si3-O4 54°; C2-Si3-O4-C5 42°; Si3-O4-C5-C6 63°; O4-C5-C6-C7 101°	5.65
5	Cl1-C2-Si3-O4 76°; C2-Si3-O4-C5 -62°; Si3-O4-C5-C6 109°; O4-C5-C6-C7 -105°	7.64

**CCO[C@@H]1[C@@H](OC)N[C@@H]2CCC[C@@]12OC**

conformer	shape	energy above the lowest (kJ/mol)
1	C1-C2-O3-C4 86°; C2-O3-C4-C5 -81°; C4-C5-O6-C7 -175°; C12-C13-O14-C15 55°	0.00
2	C1-C2-O3-C4 84°; C2-O3-C4-C5 -83°; C4-C5-O6-C7 -175°; C12-C13-O14-C15 69°	2.90
3	C1-C2-O3-C4 178°; C2-O3-C4-C5 -176°; C4-C5-O6-C7 -73°; C12-C13-O14-C15 -169°	5.91
4	C1-C2-O3-C4 70°; C2-O3-C4-C5 180°; C4-C5-O6-C7 -73°; C12-C13-O14-C15 -170°	10.91